**Calculated geometry (gas phase, Å, at the energy minimum)**

**Nc1ccc(/C=[O+]\[O-])cc1, C7H7NO2**

17
Nc1ccc(/C=[O+]\[O-])cc1 C7H7NO2
H 0.05 -0.37 -3.59
H 2.32 0.39 -0.89
H 1.62 0.08 -3.17
C -0.93 0.16 2.43
C -0.41 0.06 1.11
C 0.92 0.33 0.72
O -0.34 0.48 3.52
H -2.35 -0.54 0.40
N 0.77 -0.38 -2.89
C 0.37 -0.20 -1.58
O 0.99 0.81 3.48
H 1.62 0.63 1.48
C 1.29 0.19 -0.60
C -1.33 -0.33 0.12
C -0.95 -0.46 -1.20
H -1.97 -0.08 2.61
H -1.67 -0.77 -1.95

Rotational constants (GHz): 3.887, 0.764, 0.639

**NN[C@@H]1CCC[C@@H](/C=N/O)C1, C7H15N3O**

26
NN[C@@H]1CCC[C@@H](/C=N/O)C1 C7H15N3O
C 0.74 0.84 1.48
H 1.35 2.31 0.04
H 1.85 0.85 -1.78
C -0.75 0.89 1.12
C 1.59 1.27 0.30
N -2.45 0.05 -0.53
H -0.46 1.37 -1.61
H -3.48 -1.40 0.31
H -0.37 -0.33 -2.09
H 0.94 1.47 2.34
C 1.93 -0.95 -0.74
H -2.69 1.01 -0.76
H 2.98 -1.01 -0.46
H -1.02 1.92 0.86
O 2.08 -3.15 -0.69
H -3.11 -0.21 1.36
H -0.86 -1.05 0.19
C -0.17 0.37 -1.27
H 1.00 -0.18 1.77
C -1.06 -0.01 -0.08
N -3.41 -0.40 0.41
N 1.27 -2.02 -0.91
H -1.35 0.60 1.98
C 1.32 0.40 -0.94
H 2.65 1.24 0.55
H 1.48 -3.88 -0.86

Rotational constants (GHz): 1.423, 0.749, 0.595

**NN[C@@H]1CCC[C@H](/C=N/O)C1, C7H15N3O**

26
NN[C@@H]1CCC[C@H](/C=N/O)C1 C7H15N3O
H -0.27 1.45 1.08
N -1.34 0.27 -3.16
H 3.19 0.16 0.49
C 1.71 -0.07 -1.06
C -0.64 -0.20 -0.24
O -2.71 -1.16 3.26
H -1.48 1.23 -2.84
N -2.06 -0.88 2.05
C 0.27 0.31 -1.35
C -0.21 0.36 1.12
H -0.60 -1.29 -0.22
C -1.09 -0.08 2.24
N -0.12 -0.25 -2.63
H -3.41 -1.76 2.99
C 2.17 0.47 0.29
H 0.20 1.41 -1.37
C 1.25 -0.01 1.41
H 1.56 0.41 2.37
H 2.16 1.56 0.27
H 2.36 0.31 -1.85
H 0.59 -0.04 -3.32
H -2.10 -0.28 -2.78
H 1.32 -1.10 1.50
H -0.87 0.28 3.25
H 1.79 -1.16 -1.07
H -1.68 0.08 -0.43

Rotational constants (GHz): 1.521, 0.649, 0.479

**CC(=O)NCC(=O)OO[N+](=O)[O-], C4H6N2O6**

18
CC(=O)NCC(=O)OO[N+](=O)[O-] C4H6N2O6
O -2.83 1.73 0.10
H 1.01 -1.71 0.18
O -1.79 1.26 0.92
N 1.16 -0.76 0.47
H -0.36 -0.76 1.89
O -4.80 1.08 -0.63
H 0.51 0.77 1.70
N -3.90 0.69 0.04
C 2.04 -0.00 -0.27
C -0.97 0.39 0.21
C 0.11 -0.09 1.16
O 2.04 1.21 -0.18
O -3.70 -0.31 0.64
C 2.98 -0.76 -1.16
H 3.99 -0.39 -0.99
O -1.15 0.07 -0.91
H 2.71 -0.56 -2.19
H 2.96 -1.84 -0.98

Rotational constants (GHz): 2.776, 0.409, 0.406

**C=C(C)/C(CC(=O)OC)=N\O, C7H11NO3**

22
C=C(C)/C(CC(=O)OC)=N\O C7H11NO3
H 1.60 -1.12 0.46
C -2.38 0.26 0.61
O 2.08 -0.12 -1.77
H -0.64 1.67 3.74
H 1.04 -0.10 -3.56
O -0.92 1.06 3.05
N 0.25 0.94 2.28
H 2.00 1.35 -3.23
C 1.97 0.27 -3.14
H 2.83 -0.18 -3.64
C -1.15 -1.90 0.84
C 1.31 -0.07 0.45
H -2.05 -2.44 0.57
H -2.15 0.96 -0.19
H -0.26 -2.47 1.06
O 0.19 1.03 -1.38
C 1.10 0.35 -0.98
C -1.17 -0.56 0.93
H 2.14 0.51 0.86
H -2.70 0.83 1.48
H -3.20 -0.39 0.29
C 0.09 0.15 1.29

Rotational constants (GHz): 1.942, 0.641, 0.589